**Reaction enthalpies from bond strengths, calculated (gas phase, 298.15 K, bond dissociation enthalpies in kcal/mol, machine-learned potential, ±0.6 kcal/mol)**

O=c1cc(-c2ccc(F)cc2)[nH]c(=O)[nH]1 + Cl -> O=c1[nH]c(-c2ccc(F)cc2)c(Cl)c(=O)[nH]1 + [H][H]: ΔH 20.6 kcal/mol
  broken: C-H in O=c1cc(-c2ccc(F)cc2)[nH]c(=O)[nH]1 119.2, Cl-H in Cl 103.0
  formed: C-Cl in O=c1[nH]c(-c2ccc(F)cc2)c(Cl)c(=O)[nH]1 97.5, H-H in [H][H] 104.1